Reaction enthalpies from bond strengths (calculated, gas phase, 298.15 K, bond dissociation enthalpies in kJ/mol, ±3 kJ/mol):

O=C(O)COC(=O)c1cccc(S)c1 + ClCl (chlorine) -> O=C(O)Cl + O=C(OCCl)c1cccc(S)c1; broken C-C in O=C(O)COC(=O)c1cccc(S)c1 374, Cl-Cl in ClCl (chlorine) 242; formed C-Cl in O=C(O)Cl 352, C-Cl in O=C(OCCl)c1cccc(S)c1 338; ΔH 616 - 690 = -74 kJ/mol